Calculated enthalpies of isomers (isolated molecules, 298.15 K)

C5H9NO3 (±0.19 kcal/mol):

| isomer | ΔH relative to the lowest isomer listed (kcal/mol) |
| --- | --- |
| CN(C)[C@@H]1O[C@H]1C(=O)O | 0.9 |
| CN(C)[C@@H]1O[C@@H]1C(=O)O | 0.0 |

C13H10F3NS (±0.8 kcal/mol):

| isomer | ΔH relative to the lowest isomer listed (kcal/mol) |
| --- | --- |
| FC(F)(F)c1ccc([C@@H]2CN2c2cccs2)cc1 | 19.1 |
| FC(F)(F)c1ccc([C@@H]2N[C@H]2c2cccs2)cc1 | 13.1 |
| FC(F)(F)c1ccc(C/N=C/c2cccs2)cc1 | 0.0 |

C6H12N2O2 (±0.5 kcal/mol):

| isomer | ΔH relative to the lowest isomer listed (kcal/mol) |
| --- | --- |
| CC(C)(C)CC(=N)[N+](=O)[O-] | 96.3 |
| CN(C)[C@@H]1C[N@@]1CC(=O)O | 62.5 |
| NC(=O)C1CCN(O)CC1 | 53.0 |
| COC(=O)C1CNCNC1 | 39.4 |
| CC(C)(CC(N)=O)C(N)=O | 0.0 |

C8H10FN5O3 (±0.3 kcal/mol):

| isomer | ΔH relative to the lowest isomer listed (kcal/mol) |
| --- | --- |
| COC(=O)[C@@]1(F)c2nncnc2[C@]1(NN)OC | 0.2 |
| COC(=O)[C@@]1(F)c2nncnc2[C@@]1(NN)OC | 0.0 |

C8H15NO2 (±0.5 kcal/mol):

| isomer | ΔH relative to the lowest isomer listed (kcal/mol) |
| --- | --- |
| OCN1CCO[C@@H](C2CC2)C1 | 46.5 |
| C=CN1COC[C@@H](CCO)C1 | 39.3 |
| CN[C@@H]1CC[C@@]1(CO)C(C)=O | 32.1 |
| CC(=O)[C@@H]1C[C@H](N(C)C)CO1 | 28.7 |
| O[C@@H]1CNC[C@H]2OCCC[C@H]12 | 14.7 |
| CC(=O)[C@@H]1C[C@](C)(O)CN1C | 12.9 |
| CC(=O)[C@@H]1CCC[C@H](CN)O1 | 12.5 |
| CC[C@@H]1C[C@H](N(C)C)C(=O)O1 | 10.7 |
| CC(C)(C)[C@@H]1NC(=O)[C@H]1CO | 9.9 |
| CC(C)CN(C)C(=O)CC=O | 9.1 |
| CC(=O)OC1CCN(C)CC1 | 2.7 |
| CC(C)(C)C/N=C/CC(=O)O | 0.0 |

C15H18N6O (±0.3 kcal/mol):

| isomer | ΔH relative to the lowest isomer listed (kcal/mol) |
| --- | --- |
| CC(C)c1nccc2nnnc(/C=N\[C@@]34NCCC[C@@H]3O4)c12 | 1.0 |
| CC(C)c1nccc2nnnc(/C=N/[C@@]34NCCC[C@@H]3O4)c12 | 0.0 |

C12H9BrClN3O2S (±0.3 kcal/mol):

| isomer | ΔH relative to the lowest isomer listed (kcal/mol) |
| --- | --- |
| CSc1c(/C(Br)=N\O)cc(Cl)c2ncc(C(C)=O)nc12 | 2.4 |
| CSc1c(/C(Br)=N/O)cc(Cl)c2ncc(C(C)=O)nc12 | 0.0 |

C10H18FN (±0.2 kcal/mol):

| isomer | ΔH relative to the lowest isomer listed (kcal/mol) |
| --- | --- |
| C=C[C@@H](CF)C[C@H](C=C)N(C)C | 0.4 |
| C=C[C@@H](CF)C[C@@H](C=C)N(C)C | 0.0 |